## Spiral of single atoms of K, K28, calculated

Start (Å):
K (-3.11, -0.12, 0.11); K (-2.55, -3.30, 0.02); K (0.34, -4.75, 0.08); K (3.41, -4.07, 0.04); K (5.71, -1.86, 0.02); K (6.32, 1.19, 0.00); K (5.31, 4.35, -0.04); K (2.98, 6.66, -0.07); K (0.12, 7.77, -0.03); K (-3.08, 7.57, -0.09); K (-6.06, 6.09, -0.11); K (-8.14, 3.71, 0.05); K (-9.15, 0.74, -0.03); K (-9.33, -2.53, -0.05); K (-8.37, -5.71, -0.05); K (-6.32, -8.20, 0.05); K (-3.47, -9.87, 0.01); K (-0.48, -10.86, 0.00); K (2.69, -10.89, 0.01); K (5.88, -9.92, 0.09); K (8.45, -7.94, -0.09); K (10.65, -5.61, 0.01); K (12.11, -2.69, -0.09); K (12.55, 0.59, 0.07); K (12.20, 3.73, 0.03); K (11.03, 6.77, -0.01); K (9.33, 9.34, -0.05); K (6.96, 11.74, 0.16)

Relaxed: K28
Energy released: 368 kcal/mol, ±2%

Heated to 2200 K, 1.5 ps at each temperature: K25, K2 and K